Vibrations (calculated, gas phase, harmonic)

C#CCCC(=S)c1cccs1, C9H8S2:

Vibrational wavenumbers, cm⁻¹: 40, 47, 73, 111, 158, 176, 225, 316, 348, 387, 440, 466, 561, 582, 647, 648, 655, 673, 732, 761, 779, 856, 872, 907, 927, 966, 1029, 1053, 1084, 1101, 1166, 1221, 1259, 1286, 1297, 1333, 1366, 1399, 1449, 1486, 1502, 1548, 2177, 3050, 3070, 3093, 3135, 3216, 3229, 3250, 3464
Zero-point energy: 3.820 eV
Entropy at 298.15 K (vibrations below 60 cm^-1 counted as 60): 441.7 J/(mol K)
Rotational constants (GHz): 1.342, 0.522, 0.390

FC(F)c1nc(C(F)F)n(/C=N\c2ccccc2)n1, C11H8F4N4:

Vibrational wavenumbers, cm⁻¹: 22, 36, 60, 71, 84, 102, 124, 137, 147, 196, 230, 255, 290, 354, 375, 415, 461, 465, 490, 519, 573, 581, 607, 622, 632, 695, 710, 766, 780, 789, 830, 856, 858, 892, 921, 945, 991, 1008, 1017, 1028, 1046, 1100, 1111, 1119, 1140, 1157, 1174, 1190, 1206, 1216, 1267, 1316, 1353, 1360, 1379, 1380, 1386, 1409, 1420, 1472, 1485, 1525, 1568, 1575, 1627, 1645, 1722, 3111, 3121, 3184, 3192, 3197, 3201, 3210, 3216
Zero-point energy: 5.128 eV
Entropy at 298.15 K (vibrations below 60 cm^-1 counted as 60): 536.2 J/(mol K)
Rotational constants (GHz): 0.665, 0.241, 0.231

CC(=O)O/C=[N+](/C)[O-], C4H7NO3:

Vibrational wavenumbers, cm⁻¹: 59, 105, 113, 126, 183, 306, 340, 372, 462, 561, 577, 615, 643, 740, 840, 998, 1028, 1066, 1082, 1151, 1203, 1218, 1252, 1405, 1425, 1447, 1476, 1480, 1486, 1503, 1652, 1855, 3068, 3074, 3147, 3173, 3177, 3185, 3273
Zero-point energy: 3.153 eV
Entropy at 298.15 K (vibrations below 60 cm^-1 counted as 60): 384.5 J/(mol K)
Rotational constants (GHz): 4.718, 1.330, 1.293

CC(=O)Nc1cc(OC(C)=O)oc1N(C)C, C10H14N2O4:

Vibrational wavenumbers, cm⁻¹: 34, 35, 42, 55, 58, 65, 94, 98, 109, 128, 167, 225, 234, 265, 276, 302, 331, 363, 380, 417, 484, 539, 544, 577, 592, 615, 635, 640, 676, 709, 768, 824, 842, 896, 954, 967, 1004, 1020, 1037, 1058, 1063, 1071, 1112, 1122, 1165, 1178, 1192, 1229, 1234, 1264, 1329, 1348, 1406, 1410, 1442, 1462, 1478, 1480, 1482, 1486, 1490, 1496, 1504, 1509, 1521, 1543, 1638, 1731, 1755, 1846, 3000, 3003, 3057, 3069, 3089, 3090, 3136, 3137, 3138, 3144, 3155, 3187, 3311, 3626
Zero-point energy: 6.521 eV
Entropy at 298.15 K (vibrations below 60 cm^-1 counted as 60): 572.6 J/(mol K)
Rotational constants (GHz): 0.680, 0.340, 0.250

C#C[C@H]1CC[C@H]([C@@H](O)[C@H]2CCCC[C@H]2CO)c2nncnc2C1, C18H25N3O2:

Vibrational wavenumbers, cm⁻¹: 10, 32, 50, 72, 95, 115, 124, 136, 148, 158, 165, 184, 226, 231, 237, 266, 296, 308, 313, 324, 339, 349, 374, 411, 418, 440, 465, 482, 517, 524, 545, 584, 600, 620, 642, 650, 654, 657, 683, 706, 766, 788, 800, 817, 831, 846, 864, 891, 905, 926, 943, 962, 969, 976, 982, 984, 997, 1017, 1040, 1052, 1056, 1076, 1091, 1096, 1108, 1111, 1124, 1146, 1151, 1156, 1171, 1197, 1204, 1221, 1231, 1243, 1250, 1263, 1274, 1279, 1295, 1299, 1305, 1322, 1328, 1340, 1344, 1349, 1355, 1364, 1372, 1374, 1376, 1387, 1390, 1393, 1395, 1406, 1412, 1451, 1453, 1461, 1492, 1493, 1496, 1498, 1502, 1507, 1514, 1518, 1579, 1595, 2170, 2999, 3008, 3018, 3019, 3024, 3028, 3031, 3036, 3037, 3045, 3052, 3053, 3064, 3070, 3074, 3077, 3084, 3089, 3094, 3104, 3130, 3208, 3459, 3710, 3864
Zero-point energy: 11.274 eV
Entropy at 298.15 K (vibrations below 60 cm^-1 counted as 60): 618.4 J/(mol K)
Rotational constants (GHz): 0.384, 0.177, 0.146

C#C[C@H]1CC[C@@H]([C@H](O)[C@H]2CCCC[C@H]2CO)c2nncnc2C1, C18H25N3O2:

Vibrational wavenumbers, cm⁻¹: 19, 33, 50, 66, 92, 114, 131, 138, 150, 154, 164, 198, 214, 229, 242, 270, 295, 300, 308, 321, 342, 362, 384, 411, 448, 468, 482, 496, 513, 521, 538, 553, 560, 603, 639, 648, 652, 656, 684, 701, 766, 790, 804, 815, 832, 849, 867, 890, 909, 914, 927, 945, 968, 975, 982, 995, 1017, 1025, 1029, 1046, 1064, 1075, 1094, 1100, 1108, 1111, 1126, 1128, 1135, 1162, 1176, 1197, 1206, 1212, 1231, 1246, 1249, 1267, 1283, 1293, 1297, 1313, 1317, 1322, 1330, 1338, 1347, 1351, 1365, 1370, 1376, 1380, 1383, 1387, 1396, 1396, 1400, 1404, 1416, 1423, 1451, 1460, 1487, 1490, 1494, 1497, 1498, 1503, 1510, 1523, 1579, 1596, 2172, 2972, 3004, 3013, 3015, 3019, 3024, 3038, 3040, 3041, 3047, 3058, 3062, 3063, 3074, 3083, 3088, 3088, 3091, 3101, 3114, 3135, 3206, 3463, 3715, 3839
Zero-point energy: 11.278 eV
Entropy at 298.15 K (vibrations below 60 cm^-1 counted as 60): 617.7 J/(mol K)
Rotational constants (GHz): 0.471, 0.164, 0.151